**Bond dissociation enthalpy by substituent, calculated (isolated molecules, 298.15 K, from a machine-learned potential, ±0.5 kcal/mol)**

| substituent | molecule | product | bond dissociation enthalpy (kcal/mol) |
| --- | --- | --- | --- |
| phenyl | O=C(NC(Br)c1ccccc1)c1ccccc1 | [NH]C(=O)c1ccccc1 + Br[CH]c1ccccc1 | 82.9 |
| mercapto | O=C(NC(S)Br)c1ccccc1 | [NH]C(=O)c1ccccc1 + S[CH]Br | 88.3 |
| bromo | O=C(NC(Br)Br)c1ccccc1 | [NH]C(=O)c1ccccc1 + Br[CH]Br | 91.9 |
| amino | NC(Br)NC(=O)c1ccccc1 | N[CH]Br + [NH]C(=O)c1ccccc1 | 92.7 |
| methyl | CC(Br)NC(=O)c1ccccc1 | C[CH]Br + [NH]C(=O)c1ccccc1 | 94.5 |
| methoxy | COC(Br)NC(=O)c1ccccc1 | CO[CH]Br + [NH]C(=O)c1ccccc1 | 94.8 |
| ethyl | CCC(Br)NC(=O)c1ccccc1 | CC[CH]Br + [NH]C(=O)c1ccccc1 | 94.8 |
| aminomethyl | NCC(Br)NC(=O)c1ccccc1 | NC[CH]Br + [NH]C(=O)c1ccccc1 | 97.9 |

| substituent | molecule | product | bond dissociation enthalpy (kcal/mol) |
| --- | --- | --- | --- |
| phenyl | CP(C)(=O)CCc1ccccc1 | [CH2]P(C)(C)=O + [CH2]c1ccccc1 | 78.7 |
| dimethylamino | CN(C)CCP(C)(C)=O | [CH2]N(C)C + [CH2]P(C)(C)=O | 82.0 |
| cyano | CP(C)(=O)CCC#N | [CH2]P(C)(C)=O + [CH2]C#N | 82.8 |
| acetyl | CC(=O)CCP(C)(C)=O | [CH2]C(C)=O + [CH2]P(C)(C)=O | 85.9 |
| methoxycarbonyl | COC(=O)CCP(C)(C)=O | [CH2]C(=O)OC + [CH2]P(C)(C)=O | 86.7 |
| H | CCP(C)(C)=O | [CH3] + [CH2]P(C)(C)=O | 89.7 |
| nitro | CP(C)(=O)CC[N+](=O)[O-] | [CH2]P(C)(C)=O + [CH2][N+](=O)[O-] | 90.1 |
| methylsulfonyl | CP(C)(=O)CCS(C)(=O)=O | [CH2]P(C)(C)=O + [CH2]S(C)(=O)=O | 94.2 |